**Geometry (calculated, gas phase, Å, at the energy minimum)**

18
C5H7F4NO
C 1.22 -1.15 0.45
H 1.61 -1.80 1.23
C -0.22 1.17 -0.25
F -2.57 0.25 1.16
H 1.41 -1.61 -0.52
H -0.45 1.62 0.72
F -2.91 0.48 -0.96
H -0.64 -0.66 -1.30
N 1.23 1.20 -0.37
O -0.18 -1.06 0.67
H -0.64 1.81 -1.03
H 2.91 0.19 0.28
C 1.85 0.22 0.52
H 1.74 0.64 1.52
C -0.78 -0.24 -0.31
C -2.27 -0.26 -0.04
F -2.77 -1.49 -0.09
F 1.48 0.68 -1.69

Structure: FN1CCO[C@@H](C(F)(F)F)C1

32
C13H10N4O4S
C 1.81 -3.35 -2.79
C 3.22 -0.49 -0.90
C 4.20 -3.26 -3.17
H -0.21 -2.06 -1.45
C 4.31 -2.16 -2.36
O -2.49 4.88 2.34
N -0.05 0.13 0.16
C -1.37 -0.17 0.17
C 0.77 -1.65 -1.32
H 0.25 0.94 0.69
H -4.57 4.83 4.27
H 4.17 -0.01 -0.71
H 5.28 -1.69 -2.19
N -1.68 1.84 1.63
H 0.84 -3.81 -2.96
C -2.83 2.33 2.20
H 5.08 -3.68 -3.65
C -2.14 0.80 1.01
N 2.17 0.04 -0.31
S -2.83 3.80 3.20
H 2.86 -4.73 -4.03
C 0.97 -0.54 -0.53
C 1.90 -2.22 -1.95
O -3.45 0.61 1.15
C -4.52 3.93 3.67
C 2.94 -3.86 -3.39
H -5.13 4.03 2.77
H -4.80 3.05 4.25
O -2.04 3.52 4.36
O -1.92 -1.09 -0.39
C 3.16 -1.62 -1.74
N -3.91 1.65 1.96

Structure: CS(=O)(=O)c1noc(C(=O)Nc2cc3ccccc3cn2)n1

33
C11H10N8O2S2
C -1.99 -0.06 -1.42
C -4.05 -1.65 -1.12
N -4.07 -2.67 -0.28
H 0.05 -2.51 -0.03
H -0.88 -2.64 1.47
C 2.41 1.46 -0.61
O 2.27 -1.73 1.46
H 0.53 -3.68 1.20
N 1.11 1.42 -1.19
H 2.22 0.10 3.16
S 1.15 3.87 -2.40
H 0.74 1.01 3.55
C -2.94 -0.80 -1.28
N 0.29 0.38 -0.91
C 1.06 -1.67 1.62
N -6.13 -2.84 -1.14
O 0.87 2.45 1.45
C 1.28 0.48 2.77
H 3.39 2.10 -2.35
C 0.12 -2.69 1.05
N -5.26 -3.31 -0.32
H -0.51 -0.55 2.28
N 0.49 -0.66 2.33
N -0.80 1.96 -2.13
H -0.03 4.32 -2.86
H 2.78 0.04 0.85
S -5.53 -1.51 -1.96
N 2.45 0.99 0.71
C 0.44 2.36 -1.90
C 3.47 1.87 -1.30
C -0.84 0.76 -1.50
H 4.42 1.97 -0.81
C 1.51 1.43 1.61

Structure: C=C(NC(=O)CNC(C)=O)n1nc(C#Cc2nnns2)nc1S

26
C9H15NS
H -1.05 0.98 -2.48
H -2.08 -0.33 0.11
C 1.00 -0.93 1.24
N -0.12 1.36 1.34
H 1.40 1.51 -2.42
S 1.43 2.89 -0.45
H -1.87 -1.13 -1.44
H -0.03 1.14 2.32
H 2.06 1.57 1.45
C 0.66 2.12 -1.90
C -0.17 0.02 -0.79
H 0.39 2.95 -2.54
H 1.72 -1.45 0.61
H 0.55 -0.54 -1.41
C -1.37 -0.89 -0.50
C 1.23 1.60 0.76
H -1.81 -2.78 0.43
H -0.88 -1.35 2.20
H 0.14 -2.77 1.99
C -0.94 -2.16 0.22
C -0.56 1.28 -1.55
H -0.29 -2.74 -0.44
H -1.26 1.86 -0.96
C 0.53 0.31 0.52
H 1.51 -0.66 2.17
C -0.19 -1.85 1.51

Structure: C1CC[C@@]23N[C@@H]2SCC[C@@H]3C1

26
C9H15NS
H 2.03 -0.20 -2.07
H -2.33 -1.97 -0.98
S 2.43 -0.16 1.65
C 0.87 0.72 1.64
C 0.33 0.26 -0.86
C -0.36 -1.10 -1.04
C -2.18 -0.46 0.55
C 2.55 -0.72 -0.07
H -3.26 -0.38 0.70
H 2.26 1.19 -1.00
H -1.70 1.28 1.76
H -0.12 -1.49 -2.03
H 3.62 -0.75 -0.28
C 1.84 0.18 -1.07
H 0.20 2.64 1.45
H -2.29 -0.33 -1.59
H -0.07 0.94 -1.62
N 0.77 2.00 0.92
H -1.97 1.63 0.06
C -0.04 0.85 0.49
C -1.87 -1.00 -0.84
H 0.41 0.67 2.62
H -1.81 -1.15 1.30
C -1.53 0.90 0.75
H 2.17 -1.74 -0.14
H 0.04 -1.81 -0.31

Structure: C1CC[C@@]23N[C@@H]2SCC[C@H]3C1

25
C9H13NO2
H 5.00 -0.04 0.19
C -1.42 0.67 0.72
N -1.84 0.08 -0.51
O -0.16 -1.92 0.28
H -3.55 -0.79 0.31
C -1.44 0.93 -1.63
H -3.82 0.83 -0.37
H -0.13 0.76 2.35
O 1.81 0.18 -0.50
C 3.11 0.44 -0.78
C 3.05 -0.76 1.09
H -1.96 1.56 1.05
C 0.45 -1.00 1.15
H 3.30 1.02 -1.67
C 1.79 -0.56 0.64
C -0.40 0.21 1.45
H -3.59 -0.57 -1.45
H 3.33 -1.31 1.97
H -1.75 0.45 -2.56
C -3.28 -0.12 -0.50
H -1.91 1.92 -1.57
H -0.36 1.04 -1.63
H 0.65 -1.51 2.09
H -0.80 -1.41 -0.25
C 3.92 -0.10 0.16

Structure: CN(C)/C=C\[C@@H](O)c1ccco1